Heats of reaction (calculated, isolated molecules, 298.15 K, from a machine-learned potential, ±0.8 kcal/mol):

reaction	type	heat of reaction (kcal/mol)	Gibbs energy of reaction (kcal/mol)	log10 K
CSc1ccc(C=O)s1 + NO (hydroxylamine) ⇌ CSc1ccc(C=NO)s1 + O (water)	oxime formation	-12.0	-11.0	8.1
CSc1ccc(C=O)s1 + O (water) ⇌ CSc1ccc(C(O)O)s1	hydration of the carbonyl group	-2.0	8.9	-6.5
CSc1ccc(C=O)s1 + [H][H] (hydrogen) ⇌ CSc1ccc(CO)s1	hydrogenation of the C=O bond	-13.1	-5.2	3.8
CSc1ccc(C=O)s1 + OO (hydrogen peroxide) ⇌ CSc1ccc(C(=O)O)s1 + O (water)	oxidation of the C(=O)-H group with hydrogen peroxide	-85.8	-84.7	62.1
CSc1ccc(C=O)s1 + C#N (hydrogen cyanide) ⇌ CSc1ccc(C(O)C#N)s1	addition of hydrogen cyanide to the carbonyl group	-6.3	4.1	-3.0
CSc1ccc(C=O)s1 + C (methane) ⇌ C=O (formaldehyde) + CSc1ccc(C)s1	exchange of groups with methane	13.0	10.8	-7.9
CSc1ccc(C=O)s1 + OO (hydrogen peroxide) ⇌ CS(=O)c1ccc(C=O)s1 + O (water)	oxidation of the sulfur atom with hydrogen peroxide	-48.1	-46.7	34.2
CSc1ccc(C=O)s1 + ClCl (chlorine) ⇌ CSc1sc(C=O)cc1Cl + Cl (hydrogen chloride)	chlorination of the aromatic ring	-26.9	-26.5	19.5
CC(=O)NCC=Cc1cccc(C(N)=O)c1 + C=CC=C (1,3-butadiene) ⇌ CC(=O)NCC1CC=CCC1c1cccc(C(N)=O)c1	Diels-Alder reaction with 1,3-butadiene	-38.3	-23.5	17.2
CC(=O)NCC=Cc1cccc(C(N)=O)c1 + [H][H] (hydrogen) ⇌ CC(=O)NCCCc1cccc(C(N)=O)c1	hydrogenation of the C=C bond	-24.0	-16.3	11.9
CC(=O)NCC=Cc1cccc(C(N)=O)c1 + O (water) ⇌ CC(=O)O (acetic acid) + NCC=Cc1cccc(C(N)=O)c1	hydrolysis of the C(=O)-N bond	9.1	5.5	-4.0
CC(=O)NCC=Cc1cccc(C(N)=O)c1 + BrBr (bromine) ⇌ CC(=O)NCC(Br)C(Br)c1cccc(C(N)=O)c1	addition of bromine to the C=C bond	-24.6	-13.0	9.5
CC(=O)NCC=Cc1cccc(C(N)=O)c1 + Cl (hydrogen chloride) ⇌ CC(=O)NCC(Cl)Cc1cccc(C(N)=O)c1	addition of hydrogen chloride to the C=C bond	-12.3	-2.5	1.9
CC(=O)NCC=Cc1cccc(C(N)=O)c1 + Br (hydrogen bromide) ⇌ CC(=O)NCC(Br)Cc1cccc(C(N)=O)c1	addition of hydrogen bromide to the C=C bond	-18.0	-7.7	5.7
CC(=O)NCC=Cc1cccc(C(N)=O)c1 + Br (hydrogen bromide) ⇌ CC(=O)NCCC(Br)c1cccc(C(N)=O)c1	addition of hydrogen bromide to the C=C bond	-16.3	-6.0	4.4
CC(=O)NCC=Cc1cccc(C(N)=O)c1 + C (methane) ⇌ CC (ethane) + NC(=O)c1cccc(C=CCNC=O)c1	exchange of groups with methane	9.8	8.7	-6.4
CN(C)c1cccc(C=CCBr)c1 + BrBr (bromine) ⇌ CN(C)c1cccc(C(Br)C(Br)CBr)c1	addition of bromine to the C=C bond	-25.1	-12.4	9.1
CN(C)c1cccc(C=CCBr)c1 + ClCl (chlorine) ⇌ CN(C)c1ccc(Cl)c(C=CCBr)c1 + Cl (hydrogen chloride)	chlorination of the aromatic ring	-29.0	-28.3	20.8
CN(C)c1cccc(C=CCBr)c1 + Br (hydrogen bromide) ⇌ CN(C)c1cccc(CC(Br)CBr)c1	addition of hydrogen bromide to the C=C bond	-15.9	-4.0	2.9
CN(C)c1cccc(C=CCBr)c1 + Cl (hydrogen chloride) ⇌ CN(C)c1cccc(C(Cl)CCBr)c1	addition of hydrogen chloride to the C=C bond	-13.4	-1.8	1.4
CN(C)c1cccc(C=CCBr)c1 + ClCl (chlorine) ⇌ CN(C)c1cccc(C=CC(Cl)Br)c1 + Cl (hydrogen chloride)	chlorination of a saturated carbon	-26.1	-25.3	18.5
CN(C)c1cccc(C=CCBr)c1 + [H][H] (hydrogen) ⇌ CN(C)c1cccc(CCCBr)c1	hydrogenation of the C=C bond	-27.9	-18.4	13.5
CN(C)c1cccc(C=CCBr)c1 + C (methane) ⇌ CBr (bromomethane) + CC=Cc1cccc(N(C)C)c1	exchange of groups with methane	4.1	2.4	-1.7
CN(C)c1cccc(C=CCBr)c1 + Br (hydrogen bromide) ⇌ CN(C)c1cccc(C(Br)CCBr)c1	addition of hydrogen bromide to the C=C bond	-15.7	-4.0	2.9